Conformers of C=C[C@@H](CO)OC/C=C\Br (computed, gas phase, atoms numbered as in the SMILES, hydrogens last, ±0.1 kcal/mol):

| conformer | shape | ΔE (kcal/mol) |
| --- | --- | --- |
| 1 | C1-C2-C3-C4 126°; C2-C3-C4-O5 63°; C3-C4-O5-H17 53°; C2-C3-O6-C7 71°; C3-O6-C7-C8 75° | 0.00 |
| 2 | C1-C2-C3-C4 118°; C2-C3-C4-O5 179°; C3-C4-O5-H17 -50°; C2-C3-O6-C7 71°; C3-O6-C7-C8 178° | 0.09 |
| 3 | C1-C2-C3-C4 119°; C2-C3-C4-O5 65°; C3-C4-O5-H17 54°; C2-C3-O6-C7 96°; C3-O6-C7-C8 -73° | 2.09 |
| 4 | C1-C2-C3-C4 12°; C2-C3-C4-O5 -180°; C3-C4-O5-H17 -52°; C2-C3-O6-C7 83°; C3-O6-C7-C8 179° | 2.78 |
| 5 | C1-C2-C3-C4 16°; C2-C3-C4-O5 180°; C3-C4-O5-H17 -52°; C2-C3-O6-C7 82°; C3-O6-C7-C8 180° | 2.83 |